Calculated proton affinities (isolated molecules, 298.15 K, ±1.9 kJ/mol):

c1cc2nscc2nn1:

{"ion_formed": "c1cc2nscc2n[nH+]1", "atom": "N", "proton_affinity_kj_per_mol": 919.6}
{"ion_formed": "c1cc2nscc2[nH+]n1", "atom": "N", "proton_affinity_kj_per_mol": 901.8}
{"ion_formed": "c1cc2[nH+]scc2nn1", "atom": "N", "proton_affinity_kj_per_mol": 853.1}

c1ncc(C2CO2)o1:

{"ion_formed": "c1[nH+]cc(C2CO2)o1", "atom": "N", "proton_affinity_kj_per_mol": 885.9}

CCNc1nnc[nH]1:

{"ion_formed": "CCNc1[nH]cn[nH+]1", "atom": "N", "proton_affinity_kj_per_mol": 970.3}
{"ion_formed": "CCNc1n[nH+]c[nH]1", "atom": "N", "proton_affinity_kj_per_mol": 958.4}
{"ion_formed": "CC[NH2+]c1nnc[nH]1", "atom": "N", "proton_affinity_kj_per_mol": 853.8}